**Computed deprotonation enthalpies of CC#CC1CCC(CCO)CC1 (isolated molecules, 298.15 K, machine-learned potential, ±2 kJ/mol)**

ion formed: atom; deprotonation enthalpy (kJ/mol)
- CC#CC1CCC(CC[O-])CC1: O; 1562.0